Tautomeric equilibria (computed, isolated molecules, 298.15 K, from a machine-learned potential, ±0.5 kcal/mol)

tautomer A	tautomer B	ΔH (A to B) (kcal/mol)	ΔG (A to B) (kcal/mol)
COc1cccc2cc(S)[nH]c12	COc1cccc2c1NC(=S)C2	-2.0	-1.5
COc1cccc2cc(S)[nH]c12	COc1cccc2c1N=C(S)C2	7.5	7.8
O=Cc1ccnc(Cc2ccccc2)c1	O=CC1=CC(=Cc2ccccc2)NC=C1	14.3	14.4
O=Cc1cccnc1N[N+](=O)[O-]	O=Cc1ccc[nH]c1=N[N+](=O)[O-]	2.4	2.4
O=Cc1cccnc1N[N+](=O)[O-]	O=[N+]([O-])N=C1N=CC=CC1=CO	14.5	14.9
O=Cc1cccnc1N[N+](=O)[O-]	O=CC1C=CC=NC1=N[N+](=O)[O-]	29.8	28.9
CC(=O)C=CCC(=O)O	C=C(O)C=CC=C(O)O	29.3	29.7
CC(=O)C=CCC(=O)O	C=C(O)CC=CC(=O)O	11.6	12.1
CC(=O)C=CCC(=O)O	CC(=O)CC=CC(=O)O	0.2	0.2
CC(=O)C=CCC(=O)O	C=C(O)C=CCC(=O)O	10.5	11.0
NC(=O)c1cc(F)ccn1	N=C(O)c1cc(F)ccn1	11.7	12.3
CC(=O)Oc1cocc1C(F)(F)F	C=C(O)Oc1cocc1C(F)(F)F	27.4	27.9
CC(=O)CNCCO	C=C(O)CNCCO	11.7	11.9
CC(=O)CNCCO	CC(O)=CNCCO	8.0	7.8
CN(CS)C(=O)CS	CN(CS)C(O)C=S	29.4	30.3
CN(CS)C(=O)CS	CN(CS)C(O)=CS	16.5	17.1
CS(=O)(=O)C(Nc1ccco1)C(=O)O	CS(=O)(=O)C(N=C1CC=CO1)C(=O)O	1.1	0.8
CS(=O)(=O)C(Nc1ccco1)C(=O)O	CS(=O)(=O)C(N=C1CC=CO1)=C(O)O	14.0	14.3
CS(=O)(=O)C(Nc1ccco1)C(=O)O	CS(=O)(=O)C(=Nc1ccco1)C(O)O	24.3	23.9
CS(=O)(=O)C(Nc1ccco1)C(=O)O	CS(=O)(=O)C(Nc1ccco1)=C(O)O	9.4	9.7
NCC1COC(=O)C1CF	NCC1COC(O)=C1CF	20.6	20.5
N#Cc1cccnc1C(N)=O	N#Cc1cccnc1C(=N)O	13.5	13.9
CC(=O)Oc1cc(C(N)=O)ccn1	C=C(O)Oc1cc(C(N)=O)ccn1	21.3	22.3
CC(=O)Oc1cc(C(N)=O)ccn1	C=C(O)Oc1cc(C(=N)O)ccn1	32.8	34.1
CC(=O)Oc1cc(C(N)=O)ccn1	CC(=O)Oc1cc(C(=N)O)ccn1	11.8	12.0